# Conformers (computed, isolated molecules, atoms numbered as in the SMILES, hydrogens last, ±0.4 kJ/mol)

## C=C(Br)/C=C/C=O

| conformer | shape | relative energy (kJ/mol) |
| --- | --- | --- |
| 1 | C1-C2-C4-C5 -180°; C4-C5-C6-O7 180° | 0.00 |
| 2 | C1-C2-C4-C5 -180°; C4-C5-C6-O7 0° | 5.19 |
| 3 | C1-C2-C4-C5 -35°; C4-C5-C6-O7 -178° | 10.85 |
| 4 | C1-C2-C4-C5 -37°; C4-C5-C6-O7 -2° | 19.15 |

## CN(c1c[nH]cc1Cl)c1cccc(C#N)c1S/C=N\O

| conformer | shape | relative energy (kJ/mol) |
| --- | --- | --- |
| 1 | C1-N2-C3-C4 -9°; C1-N2-C9-C10 108°; C13-C16-S17-C18 129°; C16-S17-C18-N19 172°; C18-N19-O20-H31 178° | 0.00 |
| 2 | C1-N2-C3-C4 85°; C1-N2-C9-C10 10°; C13-C16-S17-C18 -123°; C16-S17-C18-N19 -172°; C18-N19-O20-H31 -173° | 1.83 |
| 3 | C1-N2-C3-C4 -9°; C1-N2-C9-C10 105°; C13-C16-S17-C18 -63°; C16-S17-C18-N19 -180°; C18-N19-O20-H31 -178° | 6.85 |
| 4 | C1-N2-C3-C4 120°; C1-N2-C9-C10 115°; C13-C16-S17-C18 123°; C16-S17-C18-N19 171°; C18-N19-O20-H31 179° | 11.19 |

## CC(C)C/C=C/C1CC1

| conformer | shape | relative energy (kJ/mol) |
| --- | --- | --- |
| 1 | C1-C2-C4-C5 -175°; C2-C4-C5-C6 -118°; C5-C6-C7-C8 146° | 0.00 |
| 2 | C1-C2-C4-C5 -174°; C2-C4-C5-C6 -119°; C5-C6-C7-C8 -92° | 4.15 |
| 3 | C1-C2-C4-C5 -172°; C2-C4-C5-C6 -120°; C5-C6-C7-C8 92° | 4.42 |
| 4 | C1-C2-C4-C5 62°; C2-C4-C5-C6 111°; C5-C6-C7-C8 93° | 5.92 |
| 5 | C1-C2-C4-C5 -174°; C2-C4-C5-C6 -118°; C5-C6-C7-C8 -38° | 7.41 |

## CC(C)C/C=C\C1CC1

| conformer | shape | relative energy (kJ/mol) |
| --- | --- | --- |
| 1 | C1-C2-C4-C5 -67°; C2-C4-C5-C6 105°; C5-C6-C7-C8 148° | 0.00 |
| 2 | C1-C2-C4-C5 -177°; C2-C4-C5-C6 87°; C5-C6-C7-C8 146° | 2.31 |
| 3 | C1-C2-C4-C5 -60°; C2-C4-C5-C6 -96°; C5-C6-C7-C8 147° | 2.41 |
| 4 | C1-C2-C4-C5 60°; C2-C4-C5-C6 104°; C5-C6-C7-C8 147° | 2.66 |
| 5 | C1-C2-C4-C5 -176°; C2-C4-C5-C6 108°; C5-C6-C7-C8 -145° | 10.15 |